**Calculated bond dissociation enthalpies (isolated molecules, 298.15 K, machine-learned potential, ±0.02 eV)**

**CCCC(C)(C)Cl**

bond	radicals formed	bond dissociation enthalpy (eV)
C-Cl	CCC[C](C)C + chlorine atom, [Cl]	3.703
C-C	[CH2]CC + C[C](C)Cl	3.758
C-C	CCC[C](C)Cl + methyl radical, [CH3]	3.784
C-C	ethyl radical, [CH2]C + [CH2]C(C)(C)Cl	3.820
C-C	methyl radical, [CH3] + [CH2]CC(C)(C)Cl	3.866
C-H	CC[CH]C(C)(C)Cl + hydrogen atom, [H]	4.247
C-H	C[CH]CC(C)(C)Cl + hydrogen atom, [H]	4.271
C-H	[CH2]CCC(C)(C)Cl + hydrogen atom, [H]	4.398
C-H	[CH2]C(C)(Cl)CCC + hydrogen atom, [H]	4.406

**NC(=O)C1CCC(CC(=O)O)C1**

bond	radicals formed	bond dissociation enthalpy (eV)
C-C	NC(=O)C1C[CH]CC1 + [CH2]C(=O)O	3.700
C-C	N[C]=O + O=C(O)CC1C[CH]CC1	3.710
C-H	NC(=O)[C]1CCC(CC(=O)O)C1 + hydrogen atom, [H]	3.957
C-H	NC(=O)C1CCC([CH]C(=O)O)C1 + hydrogen atom, [H]	4.085
C-H	NC(=O)C1CC[C](CC(=O)O)C1 + hydrogen atom, [H]	4.099
C-C	[CH2]C1CCC(C(N)=O)C1 + O=[C]O	4.125
C-H	NC(=O)C1[CH]CC(CC(=O)O)C1 + hydrogen atom, [H]	4.210
C-H	NC(=O)C1[CH]C(CC(=O)O)CC1 + hydrogen atom, [H]	4.247
C-H	NC(=O)C1C[CH]C(CC(=O)O)C1 + hydrogen atom, [H]	4.276
C-N	amino radical, [NH2] + O=[C]C1CCC(CC(=O)O)C1	4.317
O-H	NC(=O)C1CCC(CC([O])=O)C1 + hydrogen atom, [H]	4.772
C-O	NC(=O)C1CCC(C[C]=O)C1 + hydroxyl radical, [OH]	4.782
N-H	[NH]C(=O)C1CCC(CC(=O)O)C1 + hydrogen atom, [H]	4.917

**NCc1ccncc1Br**

bond	radicals formed	bond dissociation enthalpy (eV)
C-N	amino radical, [NH2] + [CH2]c1ccncc1Br	3.233
C-H	N[CH]c1ccncc1Br + hydrogen atom, [H]	3.430
C-Br	NCc1[c]cncc1 + bromine atom, [Br]	3.574
C-C	[CH2]N + Brc1[c]ccnc1	4.226
N-H	[NH]Cc1ccncc1Br + hydrogen atom, [H]	4.325
C-H	NCc1c[c]ncc1Br + hydrogen atom, [H]	4.685
C-H	NCc1ccn[c]c1Br + hydrogen atom, [H]	4.702
C-H	NCc1[c]cncc1Br + hydrogen atom, [H]	4.891